**Proton affinities, computed (isolated molecules, 298.15 K, ±2 kJ/mol)**

CCc1nc(C#N)c[nH]1

ion formed: atom, proton affinity (kJ/mol)
CCc1[nH]cc(C#N)[nH+]1: N, 909
CCc1nc(C#[NH+])c[nH]1: N, 835

CC(=O)Nc1cncc(C)c1

CC(=O)Nc1c[nH+]cc(C)c1: N, 960
CC(=[OH+])Nc1cncc(C)c1: O, 872